Conformers (calculated, isolated molecules, atoms numbered as in the SMILES, hydrogens last, machine-learned potential, ±0.1 kcal/mol):

**C=C[C@@H]1C[C@@H](C=O)OC1=O**

| conformer | shape | relative energy (kcal/mol) |
| --- | --- | --- |
| 1 | C1-C2-C3-C4 -16°; C4-C5-C6-O7 -36° | 0.00 |
| 2 | C1-C2-C3-C4 -118°; C4-C5-C6-O7 -35° | 0.43 |
| 3 | C1-C2-C3-C4 116°; C4-C5-C6-O7 -90° | 0.61 |
| 4 | C1-C2-C3-C4 -4°; C4-C5-C6-O7 -90° | 0.67 |
| 5 | C1-C2-C3-C4 -130°; C4-C5-C6-O7 -91° | 1.17 |

18
C=C[C@@H]1C[C@@H](C=O)OC1=O conformer 1, 0.00 kcal/mol
C 0.4638 2.2693 1.5812
C -0.5797 1.6500 1.0348
C -0.5211 0.3067 0.3800
C 0.8444 -0.2385 -0.0139
C 0.4896 -1.1431 -1.1869
C 0.1604 -2.5675 -0.7750
O 0.7205 -3.1370 0.1263
O -0.6725 -0.5704 -1.8023
C -1.2945 0.2756 -0.9312
O -2.2964 0.8563 -1.2147
H 0.3501 3.2386 2.0428
H 1.4525 1.8312 1.5895
H -1.5585 2.1126 1.0447
H -1.0338 -0.4207 1.0221
H 1.3453 -0.7979 0.7714
H 1.4893 0.5718 -0.3496
H 1.2707 -1.1854 -1.9465
H -0.6301 -3.0518 -1.3726

18
C=C[C@@H]1C[C@@H](C=O)OC1=O conformer 2, 0.43 kcal/mol
C 2.4446 -1.6584 0.4503
C 1.2725 -1.4896 -0.1555
C 0.4900 -0.2203 -0.1054
C -0.8909 -0.3212 0.5405
C -1.6471 0.7999 -0.1587
C -1.5134 2.1433 0.5377
O -1.4504 2.2603 1.7347
O -1.0740 0.9093 -1.4684
C 0.1654 0.3325 -1.4892
O 0.8340 0.3095 -2.4752
H 2.9731 -2.5983 0.3981
H 2.9060 -0.8561 1.0104
H 0.8301 -2.3031 -0.7198
H 1.0800 0.5514 0.3989
H -0.8792 -0.1813 1.6176
H -1.3455 -1.2835 0.3077
H -2.7099 0.5913 -0.2853
H -1.4853 3.0143 -0.1384

18
C=C[C@@H]1C[C@@H](C=O)OC1=O conformer 3, 0.61 kcal/mol
C -1.6003 1.5762 -1.3070
C -0.4063 1.0299 -1.5247
C 0.6594 0.7960 -0.4857
C 0.9478 -0.6932 -0.2947
C -0.0988 -1.0717 0.7579
C 0.3710 -2.2080 1.6286
O 0.1676 -3.3627 1.3548
O -0.2489 0.0981 1.5692
C 0.1783 1.2057 0.8962
O 0.1340 2.2955 1.3778
H -1.8967 1.9396 -0.3321
H -2.3077 1.6882 -2.1150
H -0.1444 0.6948 -2.5219
H 1.5527 1.3665 -0.7344
H 0.8447 -1.2869 -1.1987
H 1.9508 -0.8380 0.1099
H -1.0563 -1.3254 0.3035
H 0.9530 -1.9047 2.5164

18
C=C[C@@H]1C[C@@H](C=O)OC1=O conformer 4, 0.67 kcal/mol
C 2.0287 -0.1290 1.4072
C 0.8948 -0.8122 1.5438
C -0.1166 -1.0809 0.4596
C 0.1479 -0.4298 -0.8884
C -0.5190 0.9402 -0.7205
C -1.0572 1.4592 -2.0287
O -0.4016 2.1389 -2.7757
O -1.6161 0.7165 0.1708
C -1.4301 -0.4298 0.8841
O -2.2010 -0.7988 1.7152
H 2.6841 0.0166 2.2525
H 2.3437 0.2986 0.4656
H 0.6243 -1.2114 2.5140
H -0.2886 -2.1540 0.3889
H 1.1953 -0.3430 -1.1595
H -0.3621 -0.9908 -1.6728
H 0.1576 1.6746 -0.2843
H -2.0843 1.1351 -2.2718

**C=C[C@@H]1C[C@H](CN)OC1=O**

| conformer | shape | relative energy (kcal/mol) |
| --- | --- | --- |
| 1 | C1-C2-C3-C4 -14°; C4-C5-C6-N7 -57°; C5-C6-N7-H20 -69° | 0.00 |
| 2 | C1-C2-C3-C4 -16°; C4-C5-C6-N7 178°; C5-C6-N7-H20 64° | 0.22 |
| 3 | C1-C2-C3-C4 -15°; C4-C5-C6-N7 -177°; C5-C6-N7-H20 56° | 0.53 |
| 4 | C1-C2-C3-C4 -16°; C4-C5-C6-N7 -60°; C5-C6-N7-H20 65° | 0.75 |
| 5 | C1-C2-C3-C4 -119°; C4-C5-C6-N7 -177°; C5-C6-N7-H20 55° | 0.99 |

**C=C[C@@H]1C[C@@H](CO)OC1=O**

| conformer | shape | relative energy (kcal/mol) |
| --- | --- | --- |
| 1 | C1-C2-C3-C4 116°; C4-C5-C6-O7 56°; C5-C6-O7-H20 63° | 0.00 |
| 2 | C1-C2-C3-C4 -17°; C4-C5-C6-O7 55°; C5-C6-O7-H20 78° | 0.04 |
| 3 | C1-C2-C3-C4 -6°; C4-C5-C6-O7 55°; C5-C6-O7-H20 64° | 0.10 |
| 4 | C1-C2-C3-C4 -16°; C4-C5-C6-O7 174°; C5-C6-O7-H20 -53° | 0.38 |
| 5 | C1-C2-C3-C4 -130°; C4-C5-C6-O7 57°; C5-C6-O7-H20 63° | 0.55 |

**C=C[C@@H]1C[C@@H](Cl)C(=O)O1**

| conformer | shape | relative energy (kcal/mol) |
| --- | --- | --- |
| 1 | C1-C2-C3-C4 -117° | 0.00 |
| 2 | C1-C2-C3-C4 114° | 0.26 |
| 3 | C1-C2-C3-C4 115° | 0.70 |
| 4 | C1-C2-C3-C4 -17° | 0.97 |
| 5 | C1-C2-C3-C4 -122° | 1.79 |

16
C=C[C@@H]1C[C@@H](Cl)C(=O)O1 conformer 1, 0.00 kcal/mol
C 0.0088 1.2768 -2.4964
C 0.2502 0.2572 -1.6765
C -0.2880 0.1853 -0.2921
C 0.7808 0.1715 0.8015
C 0.0949 -0.5998 1.9053
Cl -0.9683 0.4597 2.8755
C -0.7994 -1.5620 1.1296
O -1.2717 -2.5879 1.5124
O -0.9810 -1.0751 -0.1194
H -0.6312 2.0958 -2.1965
H 0.4436 1.3192 -3.4837
H 0.8827 -0.5679 -1.9831
H -1.0083 0.9858 -0.1186
H 1.6456 -0.3978 0.4551
H 1.1003 1.1676 1.0918
H 0.7411 -1.1284 2.5952

16
C=C[C@@H]1C[C@@H](Cl)C(=O)O1 conformer 2, 0.26 kcal/mol
C -2.5893 -0.1185 0.2904
C -1.4899 -0.8093 0.5786
C -0.1756 -0.6418 -0.1041
C 0.9348 -0.0917 0.7964
C 1.8405 0.5835 -0.2081
Cl 2.9580 -0.5850 -0.9698
C 0.8590 1.0452 -1.2807
O 1.0157 1.9018 -2.0947
O -0.2782 0.3196 -1.1705
H -3.5046 -0.2898 0.8361
H -2.5948 0.6205 -0.4968
H -1.4988 -1.5592 1.3614
H 0.1416 -1.5888 -0.5480
H 1.4299 -0.8581 1.3854
H 0.5142 0.6647 1.4610
H 2.4375 1.4069 0.1636

16
C=C[C@@H]1C[C@@H](Cl)C(=O)O1 conformer 3, 0.70 kcal/mol
C 0.2154 -2.2250 -0.5471
C 0.3790 -1.4842 0.5458
C 0.8617 -0.0651 0.5511
C -0.2040 0.9205 1.0460
C -0.9455 1.2149 -0.2418
Cl -1.7496 2.7829 -0.2843
C 0.1481 1.1009 -1.3011
O 0.1537 1.5345 -2.4097
O 1.1721 0.3779 -0.7819
H -0.1503 -3.2383 -0.4769
H 0.4546 -1.8395 -1.5278
H 0.1510 -1.8916 1.5245
H 1.7827 0.0177 1.1259
H -0.8366 0.5038 1.8247
H 0.2646 1.8326 1.4117
H -1.6970 0.4580 -0.4590

16
C=C[C@@H]1C[C@@H](Cl)C(=O)O1 conformer 4, 0.97 kcal/mol
C -2.4141 -0.1665 -0.8255
C -1.4403 0.7403 -0.8275
C -0.0060 0.4418 -0.5473
C 0.3093 -0.8853 0.1321
C 1.5996 -0.5629 0.8529
Cl 3.0113 -0.7106 -0.2332
C 1.4324 0.9151 1.1923
O 2.0000 1.5381 2.0362
O 0.4955 1.4442 0.3740
H -3.4280 0.1090 -1.0738
H -2.2308 -1.2054 -0.5881
H -1.6535 1.7718 -1.0778
H 0.5784 0.5426 -1.4654
H -0.4599 -1.1047 0.8744
H 0.3950 -1.7170 -0.5609
H 1.8110 -1.1505 1.7376

**C=C[C@@H]1C[C@H](Cl)C(=O)O1**

| conformer | shape | relative energy (kcal/mol) |
| --- | --- | --- |
| 1 | C1-C2-C3-C4 -118° | 0.00 |
| 2 | C1-C2-C3-C4 114° | 0.33 |
| 3 | C1-C2-C3-C4 -121° | 0.47 |
| 4 | C1-C2-C3-C4 119° | 0.66 |
| 5 | C1-C2-C3-C4 -14° | 1.90 |

16
C=C[C@@H]1C[C@H](Cl)C(=O)O1 conformer 1, 0.00 kcal/mol
C -2.5398 1.2179 0.2216
C -1.4249 0.6640 0.6912
C -0.2250 0.4178 -0.1519
C 0.1561 -1.0560 -0.2914
C 1.6484 -0.9579 -0.5244
Cl 2.5679 -2.3902 -0.0678
C 2.0379 0.2674 0.2993
O 3.1101 0.5630 0.7238
O 0.9298 1.0273 0.4769
H -2.6089 1.5516 -0.8053
H -3.4096 1.3491 0.8475
H -1.3528 0.3385 1.7224
H -0.3519 0.8831 -1.1319
H -0.0318 -1.5773 0.6475
H -0.3855 -1.5541 -1.0900
H 1.8803 -0.7442 -1.5675

16
C=C[C@@H]1C[C@H](Cl)C(=O)O1 conformer 2, 0.33 kcal/mol
C 1.4007 2.1133 -0.5926
C 1.2853 1.2104 0.3767
C 0.0740 0.3751 0.6170
C 0.2841 -1.1241 0.3879
C -1.1260 -1.5661 0.0571
Cl -1.2373 -3.0312 -0.9147
C -1.7003 -0.3483 -0.6627
O -2.6251 -0.2966 -1.4102
O -0.9794 0.7388 -0.2952
H 2.3130 2.6775 -0.7123
H 0.5871 2.3070 -1.2757
H 2.1029 1.0299 1.0650
H -0.2990 0.5490 1.6310
H 0.9278 -1.2773 -0.4776
H 0.7115 -1.6287 1.2497
H -1.7195 -1.7287 0.9567

16
C=C[C@@H]1C[C@H](Cl)C(=O)O1 conformer 3, 0.47 kcal/mol
C 1.5239 -2.2072 -0.3820
C 1.1329 -0.9522 -0.1758
C -0.2493 -0.6132 0.2778
C -1.0320 0.3109 -0.6696
C -0.7831 1.6914 -0.1025
Cl 0.6587 2.4755 -0.8093
C -0.4934 1.4200 1.3707
O -0.5204 2.2019 2.2710
O -0.1941 0.1121 1.5293
H 0.8531 -3.0380 -0.2050
H 2.5191 -2.4382 -0.7317
H 1.8071 -0.1217 -0.3462
H -0.7991 -1.5296 0.4820
H -0.7242 0.2073 -1.7055
H -2.0965 0.0896 -0.5920
H -1.6026 2.3914 -0.2112

16
C=C[C@@H]1C[C@H](Cl)C(=O)O1 conformer 4, 0.66 kcal/mol
C 0.0475 2.3049 0.3258
C 0.2148 1.2079 1.0578
C -0.5156 -0.0820 0.8426
C 0.3984 -1.2746 0.5169
C 0.3977 -1.3041 -0.9976
Cl 1.7411 -0.3776 -1.7156
C -0.9168 -0.6211 -1.3656
O -1.4709 -0.6317 -2.4212
O -1.4106 0.0130 -0.2770
H 0.6111 3.2005 0.5391
H -0.6499 2.3279 -0.4987
H 0.9132 1.1999 1.8871
H -1.1370 -0.2986 1.7108
H -0.0542 -2.1946 0.8859
H 1.3925 -1.1741 0.9419
H 0.4386 -2.2957 -1.4324

**C=C[C@@H]1C[C@@H](Cl)OC1=O**

| conformer | shape | relative energy (kcal/mol) |
| --- | --- | --- |
| 1 | C1-C2-C3-C4 -15° | 0.00 |
| 2 | C1-C2-C3-C4 -120° | 0.35 |
| 3 | C1-C2-C3-C4 113° | 1.16 |
| 4 | C1-C2-C3-C4 -4° | 2.67 |
| 5 | C1-C2-C3-C4 116° | 2.67 |

16
C=C[C@@H]1C[C@@H](Cl)OC1=O conformer 1, 0.00 kcal/mol
C -1.4459 0.6393 -1.8877
C -0.6345 -0.3528 -1.5303
C -0.1106 -0.5681 -0.1462
C -0.2317 0.5724 0.8519
C 0.9355 0.2886 1.7836
Cl 0.4561 -0.8590 3.0772
O 1.9393 -0.2889 0.9869
C 1.3851 -0.8459 -0.1402
O 2.0409 -1.4333 -0.9402
H -1.7898 1.3838 -1.1825
H -1.7933 0.7280 -2.9059
H -0.3096 -1.0833 -2.2606
H -0.5662 -1.4719 0.2736
H -1.1785 0.6152 1.3799
H -0.0505 1.5256 0.3530
H 1.3537 1.1504 2.2875

16
C=C[C@@H]1C[C@@H](Cl)OC1=O conformer 2, 0.35 kcal/mol
C -0.8696 1.0886 2.2952
C 0.0676 0.6350 1.4675
C -0.1989 0.2411 0.0531
C 0.1255 -1.2080 -0.2995
C 0.4363 -1.1053 -1.7833
Cl -1.0686 -1.2154 -2.7553
O 1.0285 0.1548 -1.9658
C 0.6659 1.0027 -0.9436
O 1.0285 2.1345 -0.9122
H -1.8940 1.2098 1.9693
H -0.6350 1.3568 3.3144
H 1.0912 0.5320 1.8102
H -1.2363 0.4643 -0.2065
H -0.6756 -1.9073 -0.0869
H 1.0296 -1.5250 0.2234
H 1.1049 -1.8586 -2.1800

16
C=C[C@@H]1C[C@@H](Cl)OC1=O conformer 3, 1.16 kcal/mol
C 1.3347 -1.7728 -1.2227
C 0.1333 -1.2052 -1.1454
C -0.3979 -0.3905 -0.0052
C -0.6303 1.0841 -0.3393
C -0.5342 1.7304 1.0303
Cl -2.1221 1.6867 1.8680
O 0.4009 0.9693 1.7498
C 0.4861 -0.3019 1.2275
O 1.1668 -1.1330 1.7395
H 1.6165 -2.3210 -2.1096
H 2.0459 -1.7243 -0.4121
H -0.5545 -1.3051 -1.9776
H -1.3413 -0.8249 0.3415
H -1.5756 1.2898 -0.8304
H 0.1886 1.4533 -0.9581
H -0.2168 2.7651 1.0439

16
C=C[C@@H]1C[C@@H](Cl)OC1=O conformer 4, 2.67 kcal/mol
C 0.1682 -2.1428 -0.3835
C 0.6570 -1.3284 0.5484
C 0.0963 0.0160 0.9352
C -1.0875 0.5183 0.1229
C -0.4079 1.2382 -1.0329
Cl -1.3523 2.6107 -1.6294
O 0.8306 1.7127 -0.5312
C 1.1626 1.0593 0.6225
O 2.1687 1.2898 1.2169
H 0.6525 -3.0843 -0.5952
H -0.7201 -1.9111 -0.9542
H 1.5547 -1.6091 1.0866
H -0.0844 0.0344 2.0087
H -1.7685 -0.2540 -0.2213
H -1.6538 1.2465 0.7000
H -0.2160 0.6036 -1.8935